Calculated geometry (isolated molecules, Å, at the energy minimum):

OOC/C=C/Oc1ccccc1, C9H10O3

Rotational constants (GHz): 2.529, 0.386, 0.342

22
OOC/C=C/Oc1ccccc1 C9H10O3
O -0.2789 -3.0029 -2.4211
O 0.1804 -4.0279 -1.5106
C -0.1614 -3.5942 -0.1951
C 0.6552 -2.4323 0.2541
C 0.0960 -1.2419 0.4562
O 0.8136 -0.1847 0.9297
C 0.3439 1.0756 0.6438
C -0.4201 1.3588 -0.4820
C -0.8358 2.6696 -0.7046
C -0.4816 3.6839 0.1742
C 0.3010 3.3858 1.2870
C 0.7140 2.0836 1.5275
H 0.5185 -2.4669 -2.5094
H -1.2278 -3.3666 -0.1575
H 0.0342 -4.4820 0.4071
H 1.7194 -2.5631 0.4011
H -0.9634 -1.0643 0.3106
H -0.6740 0.5795 -1.1859
H -1.4319 2.8924 -1.5781
H -0.8059 4.6979 -0.0074
H 0.5873 4.1697 1.9736
H 1.3173 1.8300 2.3868

OOC/C=C\Oc1ccccc1, C9H10O3

Rotational constants (GHz): 2.286, 0.486, 0.430

22
OOC/C=C\Oc1ccccc1 C9H10O3
O -1.6470 -2.2741 1.7432
O -1.9764 -2.5131 0.3558
C -3.0466 -1.6556 0.0367
C -2.7092 -0.2039 -0.1317
C -1.5570 0.4377 0.0391
O -0.4188 -0.1573 0.5278
C 0.7881 0.3567 0.1108
C 1.8586 0.2178 0.9862
C 3.1077 0.6907 0.6111
C 3.2869 1.3048 -0.6259
C 2.2091 1.4300 -1.4920
C 0.9515 0.9506 -1.1337
H -0.9456 -1.6149 1.6290
H -3.4195 -2.0476 -0.9126
H -3.8395 -1.7682 0.7803
H -3.5388 0.4225 -0.4353
H -1.4649 1.5017 -0.1347
H 1.6993 -0.2539 1.9451
H 3.9417 0.5854 1.2901
H 4.2593 1.6775 -0.9116
H 2.3421 1.8936 -2.4591
H 0.1191 1.0196 -1.8186

CN(C)[C@H](Cl)OC(=O)[C@]1(NN)CCCCc2scnc21, C12H19ClN4O2S

Rotational constants (GHz): 0.395, 0.234, 0.186

39
CN(C)[C@H](Cl)OC(=O)[C@]1(NN)CCCCc2scnc21 C12H19ClN4O2S
C -2.7591 -1.7697 -2.0431
N -2.0373 -0.8668 -2.9282
C -2.5507 0.4950 -2.8412
C -0.6371 -0.8911 -2.7834
Cl 0.0495 -2.4637 -3.2765
O -0.2584 -0.6647 -1.4216
C 0.9206 -0.0387 -1.2216
O 1.6716 0.2763 -2.1052
C 1.1634 0.2123 0.2732
N 2.4663 0.8342 0.4798
N 3.5127 -0.0349 0.0312
C 1.0553 -1.1261 1.0168
C 1.5979 -1.1216 2.4426
C 1.0917 0.0029 3.3462
C -0.3798 0.3554 3.1218
C -0.5579 1.2198 1.9077
S -1.6554 2.5436 1.9064
C -1.1526 2.9645 0.3221
N -0.2372 2.1910 -0.1821
C 0.1043 1.1984 0.7103
H -3.7991 -1.8013 -2.3604
H -2.7185 -1.4454 -0.9974
H -2.3411 -2.7695 -2.1208
H -2.4499 0.9170 -1.8342
H -2.0161 1.1338 -3.5417
H -3.6034 0.4852 -3.1157
H -0.1685 -0.1383 -3.4071
H 2.4731 1.6987 -0.0538
H 4.3543 0.2447 0.5132
H 3.6522 0.0733 -0.9676
H 1.5973 -1.8814 0.4493
H 0.0048 -1.4182 1.0057
H 2.6857 -1.0849 2.4073
H 1.3268 -2.0842 2.8832
H 1.6872 0.9003 3.1794
H 1.2332 -0.2911 4.3870
H -0.9796 -0.5542 3.0290
H -0.7665 0.8926 3.9883
H -1.5798 3.8069 -0.1990